Calculated heats of reaction (isolated molecules, 298.15 K, from a machine-learned potential, ±0.5 kcal/mol)

reaction: ΔH (kcal/mol)
- CN=NC[SiH3] + chlorine, ClCl → [SiH3]CN=NCCl + hydrogen chloride, Cl: -26.6
- CN=NC[SiH3] + chlorine, ClCl → CN=NC([SiH3])Cl + hydrogen chloride, Cl: -27.3